## Reaction enthalpies from bond strengths, computed (isolated molecules, 298.15 K, bond dissociation enthalpies in kcal/mol, ±0.5 kcal/mol)

C=CSC(C=C)[N+](=O)[O-] + water, O -> vinyl alcohol, C=CO + C=CSC[N+](=O)[O-]; broken C-C in C=CSC(C=C)[N+](=O)[O-] 91.3, O-H in water, O 118.6; formed C-O in vinyl alcohol, C=CO 109.7, C-H in C=CSC[N+](=O)[O-] 90.7; ΔH 209.9 - 200.4 = 9.5 kcal/mol

CCc1cccc(C)c1 + hydrogen sulfide, S -> CCc1cccc(S)c1 + methane, C; broken C-C in CCc1cccc(C)c1 102.9, S-H in hydrogen sulfide, S 90.9; formed C-S in CCc1cccc(S)c1 87.7, C-H in methane, C 104.7; ΔH 193.8 - 192.4 = 1.4 kcal/mol